Conformers, calculated (gas phase, atoms numbered as in the SMILES, hydrogens last, ±0.004 eV)

CC(=O)C[C@@H]1C=C[C@H](NC(C)=O)C=C1:

conformer	shape	relative energy (eV)
1	C1-C2-C4-C5 -174°; C2-C4-C5-C6 63°; C7-C8-N9-C10 99°; C8-N9-C10-C11 -173°; hydrogen bond N9-H···O3 2.13 Å	0.000
2	C1-C2-C4-C5 109°; C2-C4-C5-C6 73°; C7-C8-N9-C10 144°; C8-N9-C10-C11 178°; hydrogen bond N9-H···O3 2.18 Å	0.003
3	C1-C2-C4-C5 169°; C2-C4-C5-C6 -67°; C7-C8-N9-C10 148°; C8-N9-C10-C11 177°	0.036
4	C1-C2-C4-C5 -166°; C2-C4-C5-C6 -168°; C7-C8-N9-C10 142°; C8-N9-C10-C11 175°	0.040
5	C1-C2-C4-C5 166°; C2-C4-C5-C6 -67°; C7-C8-N9-C10 88°; C8-N9-C10-C11 -173°	0.041

C[C@H]1C[C@H]1C=O:

conformer	shape	relative energy (eV)
1	C3-C4-C5-O6 17°	0.000
2	C3-C4-C5-O6 -149°	0.033

C[C@H]1C[C@H]2SCCC[C@H]2N[C@]1(C)C(=O)C/C=N/c1cccs1:

conformer	shape	relative energy (eV)
1	N10-C11-C13-O14 -111°; C11-C13-C15-C16 -159°; C13-C15-C16-N17 131°; C16-N17-C18-C19 -173°; C1 on C2 equatorial; S5 on C4 equatorial; C8 on C9 axial; C12 on C11 axial; C13 on C11 equatorial; C3 on C4 axial; N10 on C9 equatorial	0.000
2	N10-C11-C13-O14 -44°; C11-C13-C15-C16 175°; C13-C15-C16-N17 -120°; C16-N17-C18-C19 -37°; C1 on C2 equatorial; S5 on C4 equatorial; C8 on C9 axial; C12 on C11 axial; C13 on C11 equatorial; C3 on C4 axial; N10 on C9 equatorial; hydrogen bond N10-H···O14 2.13 Å	0.028
3	N10-C11-C13-O14 -103°; C11-C13-C15-C16 -52°; C13-C15-C16-N17 120°; C16-N17-C18-C19 -34°; C1 on C2 equatorial; S5 on C4 equatorial; C8 on C9 axial; C12 on C11 axial; C13 on C11 equatorial; C3 on C4 axial; N10 on C9 equatorial	0.035
4	N10-C11-C13-O14 -32°; C11-C13-C15-C16 -92°; C13-C15-C16-N17 125°; C16-N17-C18-C19 -34°; C1 on C2 equatorial; S5 on C4 equatorial; C8 on C9 axial; C12 on C11 axial; C13 on C11 equatorial; C3 on C4 axial; N10 on C9 equatorial; hydrogen bond N10-H···O14 2.08 Å	0.068
5	N10-C11-C13-O14 22°; C11-C13-C15-C16 -176°; C13-C15-C16-N17 -117°; C16-N17-C18-C19 -36°	0.122